## Bond dissociation enthalpy by substituent (calculated, gas phase, 298.15 K, ±0.5 kcal/mol)

| substituent | molecule | product | bond dissociation enthalpy (kcal/mol) |
| --- | --- | --- | --- |
| vinyl | C=CCC(C)(C)C1CC1 | [CH2]C=C + C[C](C)C1CC1 | 70.1 |
| cyclopropyl | CC(C)(CC1CC1)C1CC1 | C[C](C)C1CC1 + [CH2]C1CC1 | 81.4 |
| acetoxy | CC(=O)OCC(C)(C)C1CC1 | [CH2]OC(C)=O + C[C](C)C1CC1 | 85.4 |
| methoxy | COCC(C)(C)C1CC1 | [CH2]OC + C[C](C)C1CC1 | 82.1 |
| amino | CC(C)(CN)C1CC1 | C[C](C)C1CC1 + [CH2]N | 77.7 |

| substituent | molecule | product | bond dissociation enthalpy (kcal/mol) |
| --- | --- | --- | --- |
| fluoro | FCCCBr | [CH2]CF + [CH2]Br | 90.9 |
| ethynyl | C#CCCCBr | C#CC[CH2] + [CH2]Br | 91.2 |
| benzyl | BrCCCCc1ccccc1 | [CH2]Br + [CH2]CCc1ccccc1 | 90.1 |
| chloro | ClCCCBr | [CH2]CCl + [CH2]Br | 90.0 |
| acetamido | CC(=O)NCCCBr | [CH2]CNC(C)=O + [CH2]Br | 91.7 |

| substituent | molecule | product | bond dissociation enthalpy (kcal/mol) |
| --- | --- | --- | --- |
| 4-methylphenyl | Cc1ccc(NC(N)=O)cc1 | Cc1ccc(N[C]=O)cc1 + [NH2] | 96.0 |
| isopropyl | CC(C)NC(N)=O | CC(C)N[C]=O + [NH2] | 96.3 |
| 2-oxopropyl | CC(=O)CNC(N)=O | CC(=O)CN[C]=O + [NH2] | 97.5 |
| 2-hydroxyethyl | NC(=O)NCCO | [NH2] + O=[C]NCCO | 97.6 |
| methylthio | CSNC(N)=O | CSN[C]=O + [NH2] | 99.1 |